Enthalpies of isomers (computed, isolated molecules, 298.15 K, machine-learned potential, ±0.3 kcal/mol)

**C12H11FO4**

isomer	relative enthalpy (kcal/mol)
O=C(O)CCOC(=O)/C=C/c1ccc(F)cc1	0.0
O=C(O)CCOC(=O)/C=C\c1ccc(F)cc1	3.7

**C10H12N6O2**

isomer	relative enthalpy (kcal/mol)
CC(C)(C)/C(=N/c1nnc(O)o1)c1cncnn1	0.0
CC(C)(C)/C(=N\c1nnc(O)o1)c1cncnn1	3.2